## Effects of one substituent, calculated (gas phase, 298.15 K, ±0.02 eV)

### Addition of methanol to the carbonyl group with CO

{"substituent": "isopropyl", "molecule": "CC(=O)c1cccc(C(C)C)c1", "product": "COC(C)(O)c1cccc(C(C)C)c1", "reaction_enthalpy_ev": -0.302}
{"substituent": "tert-butyl", "molecule": "CC(=O)c1cccc(C(C)(C)C)c1", "product": "COC(C)(O)c1cccc(C(C)(C)C)c1", "reaction_enthalpy_ev": -0.302}
{"substituent": "acetamido", "molecule": "CC(=O)Nc1cccc(C(C)=O)c1", "product": "COC(C)(O)c1cccc(NC(C)=O)c1", "reaction_enthalpy_ev": -0.301}
{"substituent": "cyano", "molecule": "CC(=O)c1cccc(C#N)c1", "product": "COC(C)(O)c1cccc(C#N)c1", "reaction_enthalpy_ev": -0.352}
{"substituent": "methylthio", "molecule": "CSc1cccc(C(C)=O)c1", "product": "COC(C)(O)c1cccc(SC)c1", "reaction_enthalpy_ev": -0.263}
{"substituent": "methylsulfonyl", "molecule": "CC(=O)c1cccc(S(C)(=O)=O)c1", "product": "COC(C)(O)c1cccc(S(C)(=O)=O)c1", "reaction_enthalpy_ev": -0.338}
{"substituent": "carbamoyl", "molecule": "CC(=O)c1cccc(C(N)=O)c1", "product": "COC(C)(O)c1cccc(C(N)=O)c1", "reaction_enthalpy_ev": -0.304}
{"substituent": "carboxy", "molecule": "CC(=O)c1cccc(C(=O)O)c1", "product": "COC(C)(O)c1cccc(C(=O)O)c1", "reaction_enthalpy_ev": -0.316}

### Bond dissociation enthalpy

{"substituent": "carboxy", "molecule": "CCc1ccc(C(=O)O)cc1", "product": "CCc1c[c]c(C(=O)O)cc1 + [H]", "bond_dissociation_enthalpy_ev": 4.928}
{"substituent": "cyano", "molecule": "CCc1ccc(C#N)cc1", "product": "CCc1c[c]c(C#N)cc1 + [H]", "bond_dissociation_enthalpy_ev": 4.956}
{"substituent": "trifluoromethyl", "molecule": "CCc1ccc(C(F)(F)F)cc1", "product": "CCc1c[c]c(C(F)(F)F)cc1 + [H]", "bond_dissociation_enthalpy_ev": 4.939}
{"substituent": "methylthio", "molecule": "CCc1ccc(SC)cc1", "product": "CCc1c[c]c(SC)cc1 + [H]", "bond_dissociation_enthalpy_ev": 4.855}
{"substituent": "hydroxy", "molecule": "CCc1ccc(O)cc1", "product": "CCc1c[c]c(O)cc1 + [H]", "bond_dissociation_enthalpy_ev": 4.902}
{"substituent": "fluoro", "molecule": "CCc1ccc(F)cc1", "product": "CCc1c[c]c(F)cc1 + [H]", "bond_dissociation_enthalpy_ev": 4.985}
{"substituent": "acetoxy", "molecule": "CCc1ccc(OC(C)=O)cc1", "product": "CCc1c[c]c(OC(C)=O)cc1 + [H]", "bond_dissociation_enthalpy_ev": 4.929}
{"substituent": "chloro", "molecule": "CCc1ccc(Cl)cc1", "product": "CCc1c[c]c(Cl)cc1 + [H]", "bond_dissociation_enthalpy_ev": 4.955}

### Proton affinity

{"substituent": "2-hydroxyethyl", "molecule": "CN(C)C(N)CCCO", "product": "CN(C)C([NH3+])CCCO", "proton_affinity_ev": 10.073}
{"substituent": "chloromethyl", "molecule": "CN(C)C(N)CCCl", "product": "CN(C)C([NH3+])CCCl", "proton_affinity_ev": 9.719}
{"substituent": "carboxymethyl", "molecule": "CN(C)C(N)CCC(=O)O", "product": "CN(C)C([NH3+])CCC(=O)O", "proton_affinity_ev": 9.938}
{"substituent": "2-furyl", "molecule": "CN(C)C(N)Cc1ccco1", "product": "CN(C)C([NH3+])Cc1ccco1", "proton_affinity_ev": 9.841}
{"substituent": "4-chlorophenyl", "molecule": "CN(C)C(N)Cc1ccc(Cl)cc1", "product": "CN(C)C([NH3+])Cc1ccc(Cl)cc1", "proton_affinity_ev": 9.730}
{"substituent": "H", "molecule": "CC(N)N(C)C", "product": "CC([NH3+])N(C)C", "proton_affinity_ev": 9.665}
{"substituent": "4-pyridyl", "molecule": "CN(C)C(N)Cc1ccncc1", "product": "CN(C)C([NH3+])Cc1ccncc1", "proton_affinity_ev": 9.665}
{"substituent": "chloro", "molecule": "CN(C)C(N)CCl", "product": "CN(C)C([NH3+])CCl", "proton_affinity_ev": 9.503}